# Heats of reaction (computed, gas phase, 298.15 K, from a machine-learned potential, ±0.02 eV)

{"reaction": "CS(=O)(=O)CN=C=S + chlorine (ClCl) = CS(=O)(=O)C(Cl)N=C=S + hydrogen chloride (Cl)", "heat_of_reaction_ev": -1.021, "gibbs_energy_of_reaction_ev": -0.987}
{"reaction": "CS(=O)(=O)CN=C=S + chlorine (ClCl) = O=S(=O)(CCl)CN=C=S + hydrogen chloride (Cl)", "heat_of_reaction_ev": -0.979, "gibbs_energy_of_reaction_ev": -0.949}
{"reaction": "FC(F)(F)OCN=C=S + chlorine (ClCl) = FC(F)(F)OC(Cl)N=C=S + hydrogen chloride (Cl)", "heat_of_reaction_ev": -1.099, "gibbs_energy_of_reaction_ev": -1.069}
{"reaction": "FC(F)CN=C=S + chlorine (ClCl) = FC(F)C(Cl)N=C=S + hydrogen chloride (Cl)", "heat_of_reaction_ev": -1.094, "gibbs_energy_of_reaction_ev": -1.056}
{"reaction": "FC(F)CN=C=S + chlorine (ClCl) = FC(F)(Cl)CN=C=S + hydrogen chloride (Cl)", "heat_of_reaction_ev": -1.255, "gibbs_energy_of_reaction_ev": -1.208}
{"reaction": "N#CCCN=C=S + chlorine (ClCl) = N#CCC(Cl)N=C=S + hydrogen chloride (Cl)", "heat_of_reaction_ev": -1.158, "gibbs_energy_of_reaction_ev": -1.120}
{"reaction": "N#CCCN=C=S + chlorine (ClCl) = N#CC(Cl)CN=C=S + hydrogen chloride (Cl)", "heat_of_reaction_ev": -0.992, "gibbs_energy_of_reaction_ev": -0.948}